Bond dissociation enthalpy by substituent, calculated (gas phase, 298.15 K, ±0.5 kcal/mol)

substituent: molecule | product | bond dissociation enthalpy (kcal/mol)
methoxy: COc1ccc(C(=O)N=[N+]=[N-])cc1 | COc1c[c]c(C(=O)N=[N+]=[N-])cc1 + [H] | 113.3
methyl: Cc1ccc(C(=O)N=[N+]=[N-])cc1 | Cc1c[c]c(C(=O)N=[N+]=[N-])cc1 + [H] | 113.4
phenyl: [N-]=[N+]=NC(=O)c1ccc(-c2ccccc2)cc1 | [N-]=[N+]=NC(=O)c1[c]cc(-c2ccccc2)cc1 + [H] | 113.5
H: azidocarbonylbenzene, [N-]=[N+]=NC(=O)c1ccccc1 | [N-]=[N+]=NC(=O)c1[c]cccc1 + [H] | 113.6
mercapto: [N-]=[N+]=NC(=O)c1ccc(S)cc1 | [N-]=[N+]=NC(=O)c1[c]cc(S)cc1 + [H] | 113.6
acetoxy: CC(=O)Oc1ccc(C(=O)N=[N+]=[N-])cc1 | CC(=O)Oc1c[c]c(C(=O)N=[N+]=[N-])cc1 + [H] | 113.7
bromo: [N-]=[N+]=NC(=O)c1ccc(Br)cc1 | [N-]=[N+]=NC(=O)c1[c]cc(Br)cc1 + [H] | 113.7
carboxy: [N-]=[N+]=NC(=O)c1ccc(C(=O)O)cc1 | [N-]=[N+]=NC(=O)c1[c]cc(C(=O)O)cc1 + [H] | 115.3

phenyl: CSCN(C)C(=O)Cc1ccccc1 | CSCN(C)[C]=O + [CH2]c1ccccc1 | 74.0
dimethylamino: CSCN(C)C(=O)CN(C)C | CSCN(C)[C]=O + [CH2]N(C)C | 76.8
acetyl: CSCN(C)C(=O)CC(C)=O | CSCN(C)[C]=O + [CH2]C(C)=O | 79.7
fluoro: CSCN(C)C(=O)CF | CSCN(C)[C]=O + [CH2]F | 83.7
carbamoyl: CSCN(C)C(=O)CC(N)=O | CSCN(C)[C]=O + [CH2]C(N)=O | 84.2
hydroxy: CSCN(C)C(=O)CO | CSCN(C)[C]=O + [CH2]O | 84.8
tert-butyl: CSCN(C)C(=O)CC(C)(C)C | CSCN(C)[C]=O + [CH2]C(C)(C)C | 85.0
methyl: CCC(=O)N(C)CSC | [CH2]C + CSCN(C)[C]=O | 85.2
dihydroxyboryl: CSCN(C)C(=O)CB(O)O | CSCN(C)[C]=O + [CH2]B(O)O | 85.2
H: CSCN(C)C(C)=O | CSCN(C)[C]=O + [CH3] | 86.1
aminomethyl: CSCN(C)C(=O)CCN | CSCN(C)[C]=O + [CH2]CN | 87.9
hydroxymethyl: CSCN(C)C(=O)CCO | CSCN(C)[C]=O + [CH2]CO | 88.9

H: dimethylphosphinobenzene, CP(C)c1ccccc1 | CP(C)c1[c]cccc1 + [H] | 111.3
ethyl: CCc1cccc(P(C)C)c1 | CCc1cc[c]c(P(C)C)c1 + [H] | 111.6
formyl: CP(C)c1cccc(C=O)c1 | CP(C)c1[c]ccc(C=O)c1 + [H] | 111.6
methyl: Cc1cccc(P(C)C)c1 | Cc1cc[c]c(P(C)C)c1 + [H] | 111.7
allyl: C=CCc1cccc(P(C)C)c1 | C=CCc1cc[c]c(P(C)C)c1 + [H] | 111.7
methylsulfinyl: CP(C)c1cccc(S(C)=O)c1 | CP(C)c1[c]ccc(S(C)=O)c1 + [H] | 112.0
methoxy: COc1cccc(P(C)C)c1 | COc1cc[c]c(P(C)C)c1 + [H] | 112.4